## Proton affinities, calculated (isolated molecules, 298.15 K, ±2 kJ/mol)

### N#CCPCB(O)O

ion formed	atom	proton affinity (kJ/mol)
N#CC[PH2+]CB(O)O	P	872.4
[NH+]#CCPCB(O)O	N	817.2
N#CCPCB(O)[OH2+]	O	807.2

### N#CCPCCF

ion formed	atom	proton affinity (kJ/mol)
N#CC[PH2+]CCF	P	839.1
[NH+]#CCPCCF	N	812.4

### N#CCP[N+](=O)[O-]

ion formed	atom	proton affinity (kJ/mol)
[NH+]#CCP[N+](=O)[O-]	N	772.9
N#CC[PH2+][N+](=O)[O-]	P	695.2

### N#Cc1ccc(CP)cc1

ion formed	atom	proton affinity (kJ/mol)
N#Cc1ccc(C[PH3+])cc1	P	839.0
[NH+]#Cc1ccc(CP)cc1	N	824.7

### N#Cc1ccc(CPB(O)O)cc1

ion formed	atom	proton affinity (kJ/mol)
N#Cc1ccc(C[PH2+]B(O)O)cc1	P	891.1
[NH+]#Cc1ccc(CPB(O)O)cc1	N	839.3
N#Cc1ccc(CPB(O)[OH2+])cc1	O	776.8

### N#Cc1ccc(CPC(=O)O)cc1

ion formed	atom	proton affinity (kJ/mol)
[NH+]#Cc1ccc(CPC(=O)O)cc1	N	824.8
N#Cc1ccc(C[PH2+]C(=O)O)cc1	P	819.3
N#Cc1ccc(CPC(O)=[OH+])cc1	O	785.3